## Conformers, computed (isolated molecules, atoms numbered as in the SMILES, hydrogens last, ±0.1 kcal/mol)

### O=C(Nc1ccc2c[nH]cc2c1)[C@]12CCC[C@H]1CCS2

conformer: shape, relative energy (kcal/mol)
1: O1-C2-N3-C4 1°; C2-N3-C4-C5 178°; O1-C2-C13-C14 57°, 0.00
2: O1-C2-N3-C4 1°; C2-N3-C4-C5 -176°; O1-C2-C13-C14 32°, 0.97
3: O1-C2-N3-C4 3°; C2-N3-C4-C5 -19°; O1-C2-C13-C14 57°, 1.36
4: O1-C2-N3-C4 3°; C2-N3-C4-C5 -2°; O1-C2-C13-C14 29°, 2.30
5: O1-C2-N3-C4 2°; C2-N3-C4-C5 175°; O1-C2-C13-C14 109°, 2.83

### O=C(Nc1ccc2c[nH]cc2c1)[C@]12CCC[C@@H]1CCS2

1: O1-C2-N3-C4 0°; C2-N3-C4-C5 -176°; O1-C2-C13-C14 39°, 0.00
2: O1-C2-N3-C4 2°; C2-N3-C4-C5 6°; O1-C2-C13-C14 35°, 1.39

### C#C[C@]1(SC)O[C@H](F)C[C@H](NN)C[C@H]1S(N)(=O)=O

1: C2-C3-S4-C5 -54°; C9-C10-N11-N12 -70°; C10-N11-N12-H28 -86°; C13-C14-S15-N16 179°; C14-S15-N16-H33 136°, 0.00
2: C2-C3-S4-C5 -61°; C9-C10-N11-N12 74°; C10-N11-N12-H28 -88°; C13-C14-S15-N16 -159°; C14-S15-N16-H33 -100°, 0.16
3: C2-C3-S4-C5 -54°; C9-C10-N11-N12 165°; C10-N11-N12-H28 86°; C13-C14-S15-N16 53°; C14-S15-N16-H33 -134°; hydrogen bond N12-H···O18 2.27 Å, 0.47
4: C2-C3-S4-C5 -169°; C9-C10-N11-N12 -69°; C10-N11-N12-H28 -86°; C13-C14-S15-N16 177°; C14-S15-N16-H33 -95°, 0.71
5: C2-C3-S4-C5 -61°; C9-C10-N11-N12 -72°; C10-N11-N12-H28 86°; C13-C14-S15-N16 -160°; C14-S15-N16-H33 121°, 1.56